Computed enthalpies of isomers (isolated molecules, 298.15 K)

**C9H12BrNO2S (±0.6 kcal/mol)**

isomer: relative enthalpy (kcal/mol)
CCCNS(=O)(=O)c1cccc(Br)c1: 6.6
O=S(=O)(CBr)NCCc1ccccc1: 6.2
CCc1cccc(S(=O)(=O)NCBr)c1: 2.9
CS(=O)(=O)[C@@H](Br)Cc1ccc(N)cc1: 2.2
O=S(=O)(CCc1ccccc1)NCBr: 0.0

**C11H11FN2O3 (±0.3 kcal/mol)**

CC(=O)NCC(=O)O/N=C\c1ccc(F)cc1: 2.2
CC(=O)NCC(=O)O/N=C/c1ccc(F)cc1: 0.0

**C4H8ClNO2 (±0.4 kcal/mol)**

COCNC(=O)CCl: 8.4
CN(CCl)C(=O)CO: 5.1
O=C(CCl)NCCO: 0.0

**C15H13NO2 (±0.3 kcal/mol)**

C#CC[C@H]1C=C[C@H](c2ccc([N+](=O)[O-])cc2)C=C1: 0.2
C#CC[C@H]1C=C[C@@H](c2ccc([N+](=O)[O-])cc2)C=C1: 0.0

**C8H6F3NO (±0.2 kcal/mol)**

O/N=C(/c1ccccc1)C(F)(F)F: 2.1
O/N=C(\c1ccccc1)C(F)(F)F: 0.0

**C8H12O2S (±0.2 kcal/mol)**

C=CO[C@@H](C=C)/C=C\[S@@](C)=O: 2.3
C=CO[C@@H](C=C)/C=C\[S@](C)=O: 2.1
C=CO[C@@H](C=C)/C=C/[S@](C)=O: 0.2
C=CO[C@@H](C=C)/C=C/[S@@](C)=O: 0.0

**C9H13NO4 (±0.2 kcal/mol)**

CC(=O)N[C@@H]1C[C@H](C(=O)O)CCC1=O: 0.3
CC(=O)N[C@@H]1C[C@@H](C(=O)O)CCC1=O: 0.0

**C12H22N2O2 (±0.3 kcal/mol)**

O=C(O[C@@H]1CCCNCC1)[C@@H]1CCCNC1: 0.6
O=C(O[C@@H]1CCCNCC1)[C@H]1CCCNC1: 0.0